Calculated positions (Å), a relaxed molecule. Atoms in the order of the SMILES, hydrogens last

C#CCCSCO

atom,x (Å),y (Å),z (Å)
C1,-1.746,2.967,-0.585
C2,-0.899,2.209,-0.182
C3,0.091,1.256,0.317
C4,-0.558,-0.083,0.669
S5,0.621,-1.287,1.319
C6,1.369,-1.837,-0.226
O7,0.482,-2.512,-1.082
H8,-2.482,3.644,-0.940
H9,0.584,1.663,1.199
H10,0.862,1.110,-0.439
H11,-1.307,0.057,1.446
H12,-1.053,-0.517,-0.198
H13,2.215,-2.460,0.073
H14,1.745,-0.986,-0.789
H15,0.076,-3.223,-0.580